Computed effects of one substituent (gas phase, 298.15 K, from a machine-learned potential, ±0.02 eV)

**Bond dissociation enthalpy**

substituent: molecule, product, bond dissociation enthalpy (eV)
- vinyl: C=CCOC(=O)CCO, [CH2]C=C + [O]C(=O)CCO, 3.279
- ethynyl: C#CCOC(=O)CCO, C#C[CH2] + [O]C(=O)CCO, 3.304
- isopropenyl: C=C(C)COC(=O)CCO, [CH2]C(=C)C + [O]C(=O)CCO, 3.360
- 4-aminophenyl: Nc1ccc(COC(=O)CCO)cc1, [CH2]c1ccc(N)cc1 + [O]C(=O)CCO, 3.393
- phenyl: O=C(CCO)OCc1ccccc1, [O]C(=O)CCO + [CH2]c1ccccc1, 3.399
- methylthio: CSCOC(=O)CCO, [CH2]SC + [O]C(=O)CCO, 3.558
- carboxy: O=C(O)COC(=O)CCO, [CH2]C(=O)O + [O]C(=O)CCO, 3.661
- acetyl: CC(=O)COC(=O)CCO, [CH2]C(C)=O + [O]C(=O)CCO, 3.670
- methoxycarbonyl: COC(=O)COC(=O)CCO, [CH2]C(=O)OC + [O]C(=O)CCO, 3.713
- cyclopropyl: O=C(CCO)OCC1CC1, [O]C(=O)CCO + [CH2]C1CC1, 3.850
- amino: NCOC(=O)CCO, [CH2]N + [O]C(=O)CCO, 3.861
- methylsulfonyl: CS(=O)(=O)COC(=O)CCO, [CH2]S(C)(=O)=O + [O]C(=O)CCO, 3.931
- cyanomethyl: N#CCCOC(=O)CCO, [CH2]CC#N + [O]C(=O)CCO, 3.947
- methoxy: COCOC(=O)CCO, [CH2]OC + [O]C(=O)CCO, 3.961
- methyl: CCOC(=O)CCO, [CH2]C + [O]C(=O)CCO, 3.964
- acetoxy: CC(=O)OCOC(=O)CCO, [CH2]OC(C)=O + [O]C(=O)CCO, 3.971
- hydroxymethyl: O=C(CCO)OCCO, [O]C(=O)CCO + [CH2]CO, 3.986
- aminomethyl: NCCOC(=O)CCO, [CH2]CN + [O]C(=O)CCO, 3.992
- hydroxy: O=C(CCO)OCO, [O]C(=O)CCO + [CH2]O, 4.009
- fluoro: O=C(CCO)OCF, [O]C(=O)CCO + [CH2]F, 4.133

**Deprotonation enthalpy**

substituent: molecule, product, deprotonation enthalpy (eV)
- carboxy: Nc1cccc(NC(=O)CC(=O)O)c1, Nc1cccc([N-]C(=O)CC(=O)O)c1, 14.369
- cyano: N#CCC(=O)Nc1cccc(N)c1, N#CCC(=O)[N-]c1cccc(N)c1, 14.704
- carbamoyl: NC(=O)CC(=O)Nc1cccc(N)c1, NC(=O)CC(=O)[N-]c1cccc(N)c1, 14.730
- acetamido: CC(=O)NCC(=O)Nc1cccc(N)c1, CC(=O)NCC(=O)[N-]c1cccc(N)c1, 14.772
- hydroxy: Nc1cccc(NC(=O)CO)c1, Nc1cccc([N-]C(=O)CO)c1, 14.784
- hydroxymethyl: Nc1cccc(NC(=O)CCO)c1, Nc1cccc([N-]C(=O)CCO)c1, 14.840
- formyl: Nc1cccc(NC(=O)CC=O)c1, Nc1cccc([N-]C(=O)CC=O)c1, 14.853
- acetyl: CC(=O)CC(=O)Nc1cccc(N)c1, CC(=O)CC(=O)[N-]c1cccc(N)c1, 14.900
- acetoxy: CC(=O)OCC(=O)Nc1cccc(N)c1, CC(=O)OCC(=O)[N-]c1cccc(N)c1, 14.926
- fluoro: Nc1cccc(NC(=O)CF)c1, Nc1cccc([N-]C(=O)CF)c1, 15.044
- phenyl: Nc1cccc(NC(=O)Cc2ccccc2)c1, Nc1cccc([N-]C(=O)Cc2ccccc2)c1, 15.070
- ethynyl: C#CCC(=O)Nc1cccc(N)c1, C#CCC(=O)[N-]c1cccc(N)c1, 15.084
- amino: NCC(=O)Nc1cccc(N)c1, NCC(=O)[N-]c1cccc(N)c1, 15.108
- aminomethyl: NCCC(=O)Nc1cccc(N)c1, NCCC(=O)[N-]c1cccc(N)c1, 15.112
- isopropyl: CC(C)CC(=O)Nc1cccc(N)c1, CC(C)CC(=O)[N-]c1cccc(N)c1, 15.122
- ethyl: CCCC(=O)Nc1cccc(N)c1, CCCC(=O)[N-]c1cccc(N)c1, 15.142
- cyclopropyl: Nc1cccc(NC(=O)CC2CC2)c1, Nc1cccc([N-]C(=O)CC2CC2)c1, 15.162
- H: CC(=O)Nc1cccc(N)c1, CC(=O)[N-]c1cccc(N)c1, 15.175
- methyl: CCC(=O)Nc1cccc(N)c1, CCC(=O)[N-]c1cccc(N)c1, 15.179
- dimethylamino: CN(C)CC(=O)Nc1cccc(N)c1, CN(C)CC(=O)[N-]c1cccc(N)c1, 15.254